**Enthalpies of isomers of C6H11NO3 (calculated, gas phase, 298.15 K, machine-learned potential, ±0.2 kcal/mol)**

isomer	relative enthalpy (kcal/mol)
CN(C)/C(O)=C/C(=O)CO	0.0
CN(C)/C(O)=C\C(=O)CO	16.7